A relaxed molecule, calculated positions (Å). Atoms in the order of the SMILES, hydrogens last

C=NCC(N)=O:

atom x y z
C1 -0.268 0.969 -1.860
N2 -0.262 -0.013 -1.059
C3 -0.690 0.249 0.303
C4 0.227 -0.382 1.338
N5 1.063 -1.327 0.859
O6 0.164 -0.055 2.507
H7 0.043 0.814 -2.886
H8 -0.578 1.974 -1.562
H9 -0.774 1.313 0.537
H10 -1.670 -0.209 0.448
H11 1.679 -1.794 1.498
H12 1.066 -1.538 -0.122

Bonds of each atom but hydrogen, with their lengths:
C1: N2 1.267, H7 1.083, H8 1.093
N2: C1 1.267, C3 1.452
C3: N2 1.452, C4 1.520, H9 1.093, H10 1.091
C4: C3 1.520, N5 1.350, O6 1.216
N5: C4 1.350, H11 1.003, H12 1.003
O6: C4 1.216

Double bonds: C1=N2, C4=O6